## Molecules in contact (calculated, isolated molecules, best geometry found, against the relaxed molecules far apart, machine-learned potential, ±0.1 kcal/mol)

pair,interaction energy (kcal/mol)
C/C=C/C(N)=O with CC,-2.1
C=C(C)CCBr with FC(F)F,-3.1
C=C(O)CC#N with CF,-5.5
O=CCCCO with Br,-6.3
N/N=C/C(F)F with CC#N,-6.9
C[SiH2]C=O with CC(N)=O,-7.8

21
C/C=C/C(N)=O and CC, interaction energy -2.1 kcal/mol
C 2.775 -1.894 -0.593
C 1.683 -0.953 -0.971
C 1.531 0.275 -0.474
C 0.394 1.128 -0.910
N 0.323 2.337 -0.287
O -0.410 0.792 -1.761
H 3.447 -1.455 0.142
H 3.357 -2.176 -1.471
H 2.360 -2.814 -0.180
H 0.950 -1.282 -1.699
H 2.224 0.671 0.259
H -0.483 2.907 -0.466
H 0.898 2.548 0.505
C -2.053 -0.684 1.115
C -2.710 0.666 0.864
H -2.184 -1.004 2.148
H -2.483 -1.451 0.472
H -0.985 -0.648 0.907
H -2.568 0.975 -0.170
H -2.285 1.435 1.509
H -3.780 0.626 1.063

20
C=C(C)CCBr and FC(F)F, interaction energy -3.1 kcal/mol
C -1.228 -1.188 0.145
C -0.223 -0.782 -0.636
C -0.432 -0.446 -2.082
C 1.197 -0.624 -0.159
C 1.427 -1.022 1.281
Br 3.301 -0.800 1.751
H -1.086 -1.444 1.186
H -2.228 -1.292 -0.255
H -0.097 0.571 -2.292
H -1.479 -0.532 -2.363
H 0.152 -1.114 -2.717
H 1.501 0.416 -0.299
H 1.851 -1.215 -0.805
H 1.199 -2.068 1.463
H 0.876 -0.397 1.976
F -0.481 2.544 -0.453
C -0.993 2.342 0.761
F 0.005 2.021 1.583
F -1.532 3.482 1.182
H -1.731 1.547 0.732

16
C=C(O)CC#N and CF, interaction energy -5.5 kcal/mol
C -1.230 -0.482 0.212
C -0.273 -0.498 -0.715
O 1.024 -0.845 -0.505
C -0.451 -0.142 -2.164
C -1.811 0.269 -2.499
N -2.886 0.600 -2.760
H -1.020 -0.776 1.229
H -2.234 -0.192 -0.052
H 1.154 -1.025 0.434
H 0.236 0.665 -2.421
H -0.175 -1.000 -2.777
C 1.539 0.761 2.412
F 1.437 -0.625 2.270
H 0.576 1.199 2.166
H 1.810 0.973 3.441
H 2.305 1.117 1.730